**Enthalpies of isomers, calculated (gas phase, 298.15 K)**

C7H10O5S (±2 kJ/mol):

isomer                                  enthalpy above the lowest of these (kJ/mol)
CC(=O)[C@@H]1C[C@H](S(C)(=O)=O)C(=O)O1  45.1
COC(=O)CSC(=O)COC(C)=O                  0.0
CC(=O)C(=O)/C=C/[C@@H](O)S(C)(=O)=O     157.7
CS(=O)(=O)/C(O)=C/C(=O)C[C@@H]1CO1      239.1
COC(=O)[C@@H](C=O)/C=C\S(C)(=O)=O       156.3

C17H22 (±1.1 kJ/mol):

isomer                            enthalpy above the lowest of these (kJ/mol)
Cc1ccc(/C=C/C=C\C=C/C(C)(C)C)cc1  23.3
Cc1ccc(/C=C/C=C/C=C/C(C)(C)C)cc1  0.0
Cc1ccc(/C=C/C=C\C=C\C(C)(C)C)cc1  5.7
Cc1ccc(/C=C/C=C/C=C\C(C)(C)C)cc1  16.1

C10H9F3S (±1 kJ/mol):

isomer                     enthalpy above the lowest of these (kJ/mol)
CSc1cccc(/C=C/C(F)(F)F)c1  0.0
CSc1cccc(/C=C\C(F)(F)F)c1  15.2

C10H17NO2 (±1 kJ/mol):

isomer                             enthalpy above the lowest of these (kJ/mol)
CC(=O)N[C@@H]1CC[C@@H](C(C)C)C1=O  0.0
CC(=O)N[C@@H]1CC[C@H](C(C)C)C1=O   1.4

C12H13Cl (±1 kJ/mol):

isomer                   enthalpy above the lowest of these (kJ/mol)
Clc1ccc(/C=C/CC2CC2)cc1  0.0
Clc1ccc(/C=C\CC2CC2)cc1  8.3

C5H9NS (±0.7 kJ/mol):

isomer                 enthalpy above the lowest of these (kJ/mol)
C1C[C@@H]2N[C@H]2CS1   115.4
C1C[C@@H]2N[C@@H]2CS1  0.0

C12H11NO3 (±1.1 kJ/mol):

isomer                                enthalpy above the lowest of these (kJ/mol)
COc1ccc([C@@H]2COC(=O)[C@H]2C#N)cc1   0.0
COc1ccc([C@@H]2COC(=O)[C@@H]2C#N)cc1  3.5

C9H12BrN3O3S3 (±1.2 kJ/mol):

isomer                                        enthalpy above the lowest of these (kJ/mol)
NC(=O)[C@@](O)(Cc1c[nH]nc1Br)S[C@@]1(S)OCCS1  2.1
NC(=O)[C@@](O)(Cc1c[nH]nc1Br)S[C@]1(S)OCCS1   0.0